Distorted molecules: computed positions (Å), displacements from the relaxed shape (Å), forces (eV/Å, ±0.009) and work on the way back, half of force times distance (eV); atoms in the order of the SMILES, hydrogens last

C#CC/C=C\C=C/c1ccc(Cl)cc1

25
positions, displacements, forces, work
C 2.626 -0.973 -4.985 0.000 0.000 0.000 0.016 0.027 -0.025 0.000
C 1.618 -0.949 -4.324 0.000 0.000 0.000 -0.595 -0.502 0.606 0.000
C 0.393 -0.973 -3.468 -0.012 -0.077 0.039 0.739 5.095 -2.775 0.255
C 0.456 0.225 -2.506 0.000 0.000 0.000 -0.125 -1.043 0.085 0.000
C 0.344 0.102 -1.175 0.000 0.000 0.000 0.013 0.152 0.078 0.000
C 0.234 -1.149 -0.443 0.000 0.000 0.000 -0.007 0.020 0.017 0.000
C -0.079 -1.282 0.861 0.000 0.000 0.000 0.002 0.027 -0.026 0.000
C -0.482 -0.220 1.792 0.000 0.000 0.000 -0.008 -0.002 0.017 0.000
C -1.303 0.847 1.410 0.000 0.000 0.000 0.016 -0.014 0.023 0.000
C -1.668 1.831 2.319 0.000 0.000 0.000 -0.006 0.013 0.009 0.000
C -1.216 1.748 3.629 0.000 0.000 0.000 -0.007 0.015 0.018 0.000
Cl -1.664 2.976 4.765 0.000 0.000 0.000 0.004 -0.019 -0.016 0.000
C -0.422 0.688 4.045 0.000 0.000 0.000 -0.004 0.012 0.000 0.000
C -0.070 -0.291 3.128 0.000 0.000 0.000 0.002 0.006 -0.038 0.000
H 3.512 -1.001 -5.568 0.000 0.000 0.000 -0.007 0.046 -0.013 0.000
H 0.255 -1.857 -3.018 0.000 0.000 0.000 -0.463 -3.133 1.616 0.000
H -0.452 -0.747 -4.168 0.000 0.000 0.000 0.432 -0.497 0.584 0.000
H 0.591 1.214 -2.924 0.000 0.000 0.000 -0.008 -0.158 -0.191 0.000
H 0.376 1.009 -0.585 0.000 0.000 0.000 0.001 0.005 0.025 0.000
H 0.484 -2.057 -0.975 0.000 0.000 0.000 0.004 -0.015 0.001 0.000
H -0.013 -2.274 1.291 0.000 0.000 0.000 0.002 -0.021 0.013 0.000
H -1.682 0.894 0.400 0.000 0.000 0.000 -0.007 0.003 -0.021 0.000
H -2.307 2.650 2.022 0.000 0.000 0.000 0.002 -0.005 -0.003 0.000
H -0.090 0.634 5.071 0.000 0.000 0.000 0.002 -0.002 0.011 0.000
H 0.547 -1.120 3.447 0.000 0.000 0.000 0.002 -0.008 0.006 0.000

Sum of the work: 0.255 eV. Energy above the relaxed shape: 0.240 eV

COCCC(=O)CC(F)F

20
positions, displacements, forces, work
C 0.922 -1.097 -3.580 0.077 -0.098 0.003 -9.377 8.650 -1.659 0.787
O -0.133 -0.845 -2.508 -0.076 0.052 -0.002 1.747 -1.436 -1.846 0.102
C 0.476 -0.170 -1.464 -0.045 0.046 -0.048 0.409 -0.763 1.996 0.075
C -0.467 -0.190 -0.212 0.031 0.002 0.091 -2.181 -2.406 -2.530 0.151
C 0.074 0.536 0.981 0.083 0.013 0.056 -10.972 -4.015 -2.322 0.546
O 1.061 1.050 0.949 -0.049 0.073 -0.067 9.238 4.646 1.017 0.091
C -1.072 0.695 1.986 -0.065 0.016 -0.073 6.251 -3.839 3.460 0.360
C -0.192 0.815 3.357 0.132 0.115 -0.042 -14.060 -12.856 -0.977 1.647
F -1.283 0.914 4.363 -0.051 -0.072 -0.007 2.319 0.758 -1.388 0.082
F 0.207 -0.576 3.645 0.034 -0.040 -0.026 0.293 2.954 -0.798 0.044
H 0.397 -1.580 -4.352 0.059 -0.048 0.030 -0.655 -0.440 -0.943 0.023
H 1.218 -0.017 -3.923 0.072 -0.007 0.019 -0.354 -1.988 0.339 0.003
H 1.676 -1.560 -3.366 -0.068 -0.008 -0.073 8.169 -5.284 3.452 0.383
H 0.741 0.849 -1.801 -0.059 0.045 -0.099 0.002 -0.193 0.564 0.032
H 1.381 -0.726 -1.117 -0.054 -0.005 -0.032 -0.170 0.647 -0.484 -0.011
H -0.849 -1.297 0.091 -0.077 -0.086 0.108 1.433 2.177 -0.721 0.188
H -1.490 0.181 -0.631 -0.067 -0.101 0.010 1.534 0.085 1.250 0.049
H -1.437 1.597 1.955 0.096 -0.027 0.039 -2.721 4.701 -0.917 0.212
H -1.734 -0.179 2.038 0.014 -0.059 -0.013 0.237 0.722 0.207 0.021
H 0.451 1.398 3.552 -0.042 -0.014 0.089 8.856 7.880 2.302 0.139

Sum of the work: 4.923 eV. Energy above the relaxed shape: 4.722 eV

CN(CC(F)(F)F)C(=O)CS(C)(=O)=O

24
positions, displacements, forces, work
C 0.839 1.720 1.711 0.035 0.006 -0.031 -0.472 0.307 0.916 0.022
N 0.286 1.041 0.580 -0.016 0.005 0.027 -1.144 -1.306 -2.123 0.023
C -1.082 1.393 0.033 -0.071 -0.024 -0.056 5.376 2.632 3.250 0.313
C -0.861 2.494 -0.881 0.106 -0.033 0.059 -5.336 -0.098 -3.632 0.388
F -2.221 2.922 -1.267 -0.015 0.053 0.029 1.646 -0.998 0.396 0.033
F -0.295 2.153 -2.013 0.020 -0.001 0.033 0.652 -0.527 -0.679 0.004
F -0.364 3.565 -0.488 -0.005 -0.058 -0.013 2.279 2.703 2.015 0.097
C 0.906 -0.096 0.169 -0.066 -0.026 0.037 1.623 1.203 -0.753 0.083
O 1.945 -0.454 0.723 -0.029 0.026 0.025 -0.644 -0.648 -0.243 0.002
C 0.456 -0.773 -1.141 -0.004 0.043 -0.057 -2.047 0.110 2.111 0.054
S -0.539 -2.212 -0.583 0.031 -0.014 0.036 -3.694 2.225 -0.240 0.077
C 0.476 -3.335 0.222 -0.040 -0.050 -0.018 2.087 4.161 1.150 0.156
O -0.989 -2.755 -1.826 0.008 0.079 0.002 -0.102 -0.738 -0.307 0.030
O -1.588 -1.702 0.349 -0.042 -0.005 0.038 2.351 -0.898 -1.321 0.072
H 1.932 1.602 1.739 0.054 0.022 -0.057 -0.595 0.106 -0.109 0.012
H 0.533 2.774 1.685 -0.035 0.002 0.012 0.277 -0.331 0.017 0.005
H 0.390 1.246 2.591 0.038 -0.050 -0.051 0.394 0.305 0.300 0.008
H -1.555 0.616 -0.340 -0.004 0.042 -0.008 -2.214 -3.489 -1.765 0.062
H -1.537 1.791 0.875 0.061 0.014 -0.057 -1.581 0.551 1.354 0.083
H -0.258 -0.191 -1.805 -0.107 0.045 -0.034 1.083 -0.949 0.811 0.093
H 1.274 -1.213 -1.638 -0.045 0.000 -0.017 1.020 -0.043 -0.683 0.017
H 1.222 -3.607 -0.447 -0.038 0.051 0.011 1.351 -0.677 -1.091 0.049
H -0.050 -4.100 0.588 0.066 -0.004 -0.009 -2.233 -2.862 1.168 0.073
H 0.909 -2.727 1.056 -0.072 0.027 -0.008 -0.077 -0.741 -0.540 0.005

Sum of the work: 1.762 eV. Energy above the relaxed shape: 1.766 eV

CO[C@H](C[S@](C)=O)C(=O)O

20
positions, displacements, forces, work
C 1.046 -1.800 -1.429 0.000 0.000 0.000 0.003 -0.178 -0.163 0.000
O -0.246 -1.199 -1.414 0.000 0.000 0.000 0.903 1.141 0.573 0.000
C -0.221 -0.027 -0.542 0.112 0.068 -0.006 -8.047 -4.616 0.190 0.608
C -0.595 -0.517 0.910 0.000 0.000 0.000 0.934 0.657 -0.410 0.000
S 0.729 0.000 2.037 0.000 0.000 0.000 -0.065 -0.057 0.330 0.000
C 0.395 1.762 2.006 0.000 0.000 0.000 0.011 -0.002 -0.036 0.000
O 1.996 -0.208 1.288 0.000 0.000 0.000 0.013 -0.014 -0.066 0.000
C -1.437 0.826 -1.042 0.000 0.000 0.000 1.261 0.485 0.083 0.000
O -1.848 1.745 -0.386 0.000 0.000 0.000 -0.232 -0.106 0.021 0.000
O -1.882 0.551 -2.266 0.000 0.000 0.000 -0.052 -0.175 0.225 0.000
H 1.332 -2.139 -0.434 0.000 0.000 0.000 0.001 -0.003 0.002 0.000
H 1.794 -1.087 -1.777 0.000 0.000 0.000 0.018 -0.050 -0.019 0.000
H 0.986 -2.642 -2.111 0.000 0.000 0.000 0.049 -0.046 -0.014 0.000
H 0.604 0.474 -0.583 0.000 0.000 0.000 5.092 2.852 -0.350 0.000
H -1.534 -0.122 1.294 0.000 0.000 0.000 0.022 0.081 -0.200 0.000
H -0.611 -1.604 0.964 0.000 0.000 0.000 0.057 0.046 -0.215 0.000
H 1.171 2.225 2.609 0.000 0.000 0.000 0.000 -0.002 -0.004 0.000
H 0.432 2.135 0.985 0.000 0.000 0.000 -0.007 0.012 0.033 0.000
H -0.586 1.948 2.437 0.000 0.000 0.000 -0.007 0.003 0.001 0.000
H -1.416 -0.251 -2.552 0.000 0.000 0.000 0.045 -0.031 0.016 0.000

Sum of the work: 0.608 eV. Energy above the relaxed shape: 0.555 eV